Computed electron affinities of radicals (gas phase, 298.15 K, machine-learned potential, ±0.5 kcal/mol):

radical: anion | electron affinity (kcal/mol)
[C]#CCC(O)(CN)OC: [C-]#CCC(O)(CN)OC | 78.6
C#CCC([O])(CN)OC: C#CCC([O-])(CN)OC | 63.5
[C]#CCC(O)(Cc1ccc(N)cc1)OC: [C-]#CCC(O)(Cc1ccc(N)cc1)OC | 77.2
C#CCC([O])(Cc1ccc(N)cc1)OC: C#CCC([O-])(Cc1ccc(N)cc1)OC | 63.4
C#CCC(O)(Cc1ccc([NH])cc1)OC: C#CCC(O)(Cc1ccc([NH-])cc1)OC | 41.9
[C]#CCC(O)(Cl)OC: [C-]#CCC(O)(Cl)OC | 82.8
[C]#CCCC(O)(S)OC: [C-]#CCCC(O)(S)OC | 82.7
C#CCCC(O)([S])OC: C#CCCC(O)([S-])OC | 67.3
C=C(C)C(C)([O])OC: C=C(C)C(C)([O-])OC | 58.9
C=C(C)C([O])(Cc1ccc(F)cc1)OC: C=C(C)C([O-])(Cc1ccc(F)cc1)OC | 67.3
C=C(C)CC(O)(OC)C([NH])=O: C=C(C)CC(O)(OC)C([NH-])=O | 81.8